Computed proton affinities (isolated molecules, 298.15 K, from a machine-learned potential, ±0.02 eV)

OCc1cn(B(O)O)c(F)c1Cl:

ion formed	atom	proton affinity (eV)
OB(O)n1cc(C[OH2+])c(Cl)c1F	O	8.424
OCc1cn(B(O)[OH2+])c(F)c1Cl	O	7.546

OCc1cnc(Br)nn1:

ion formed	atom	proton affinity (eV)
OCc1cnc(Br)n[nH+]1	N	9.127
OCc1cnc(Br)[nH+]n1	N	9.102
OCc1c[nH+]c(Br)nn1	N	8.715

OCc1cncc(C(F)F)c1F:

ion formed	atom	proton affinity (eV)
OCc1c[nH+]cc(C(F)F)c1F	N	9.530
[OH2+]Cc1cncc(C(F)F)c1F	O	7.863

OCc1cncn1CO:

ion formed	atom	proton affinity (eV)
OCc1c[nH+]cn1CO	N	9.962
OCn1cncc1C[OH2+]	O	8.513